## Computed electron affinities of radicals (gas phase, 298.15 K, from a machine-learned potential, ±2 kJ/mol)

| radical | anion | electron affinity (kJ/mol) |
| --- | --- | --- |
| NC(=O)[C]1CCC1 | NC(=O)[C-]1CCC1 | 123 |
| [CH2]S(=O)C=C(O)CC(=C)C | C=C(C)CC(O)=CS([CH2-])=O | 214 |
| O=C(C=CC(O)Oc1ccccc1)[C]1CC1 | O=C(C=CC(O)Oc1ccccc1)[C-]1CC1 | 219 |
| C=C(C)CC([O])=CS(C)=O | C=C(C)CC([O-])=CS(C)=O | 269 |
| [NH]C(=O)C1CCC1 | [NH-]C(=O)C1CCC1 | 275 |
| [O]C(C=CC(=O)C1CC1)Oc1ccccc1 | O=C(C=CC([O-])Oc1ccccc1)C1CC1 | 319 |